## Conformers (computed, gas phase, atoms numbered as in the SMILES, hydrogens last, ±0.1 kcal/mol)

### Fc1cccc(/C=C/NC[C@@H]2CC[C@@H]3C[C@@H]3[C@H]3CC[C@H]23)c1

conformer	shape	relative energy (kcal/mol)
1	C5-C6-C7-C8 -163°; C7-C8-N9-C10 -11°; C8-N9-C10-C11 -177°; N9-C10-C11-C12 -57°	0.00
2	C5-C6-C7-C8 -168°; C7-C8-N9-C10 -11°; C8-N9-C10-C11 -180°; N9-C10-C11-C12 -56°	0.03
3	C5-C6-C7-C8 8°; C7-C8-N9-C10 12°; C8-N9-C10-C11 176°; N9-C10-C11-C12 -155°	0.35
4	C5-C6-C7-C8 15°; C7-C8-N9-C10 -11°; C8-N9-C10-C11 -72°; N9-C10-C11-C12 -57°	0.51
5	C5-C6-C7-C8 -13°; C7-C8-N9-C10 147°; C8-N9-C10-C11 -62°; N9-C10-C11-C12 -49°	1.09

### Fc1cccc(CNc2nc3c(c4occc24)CCCC3)c1

conformer	shape	relative energy (kcal/mol)
1	C5-C6-C7-N8 108°; C6-C7-N8-C9 85°; C7-N8-C9-N10 15°	0.00
2	C5-C6-C7-N8 86°; C6-C7-N8-C9 -80°; C7-N8-C9-N10 -18°	0.18
3	C5-C6-C7-N8 110°; C6-C7-N8-C9 -176°; C7-N8-C9-N10 -14°	0.57
4	C5-C6-C7-N8 159°; C6-C7-N8-C9 -64°; C7-N8-C9-N10 -13°	0.57
5	C5-C6-C7-N8 146°; C6-C7-N8-C9 -78°; C7-N8-C9-N10 11°	0.68

### Fc1cccc(CSc2ncc3c(n2)SCSCC3)c1

conformer	shape	relative energy (kcal/mol)
1	C5-C6-C7-S8 65°; C6-C7-S8-C9 68°; C7-S8-C9-N10 -166°	0.00
2	C5-C6-C7-S8 -118°; C6-C7-S8-C9 71°; C7-S8-C9-N10 -170°	0.54
3	C5-C6-C7-S8 -121°; C6-C7-S8-C9 68°; C7-S8-C9-N10 -168°	0.58
4	C5-C6-C7-S8 64°; C6-C7-S8-C9 74°; C7-S8-C9-N10 -174°	0.79